Conformers, computed (isolated molecules, atoms numbered as in the SMILES, hydrogens last, machine-learned potential, ±0.004 eV):

**C#C/C=C(/C)O**

| conformer | shape | relative energy (eV) |
| --- | --- | --- |
| 1 | C3-C4-O6-H12 0° | 0.000 |
| 2 | C3-C4-O6-H12 -179° | 0.224 |

**C#C/C=C(\C)O**

| conformer | shape | relative energy (eV) |
| --- | --- | --- |
| 1 | C3-C4-O6-H12 0° | 0.000 |
| 2 | C3-C4-O6-H12 180° | 0.049 |